Effects of one substituent, calculated (isolated molecules, 298.15 K, from a machine-learned potential, ±2 kJ/mol):

Bond dissociation enthalpy

| substituent | molecule | product | bond dissociation enthalpy (kJ/mol) |
| --- | --- | --- | --- |
| dihydroxyboryl | CC(=O)CC(=O)CC(=O)B(O)O | [CH2]C(=O)CC(C)=O + O=[C]B(O)O | 305.5 |
| H | CC(=O)CC(=O)CC=O | [CH2]C(=O)CC(C)=O + [CH]=O | 322.3 |
| phenyl | CC(=O)CC(=O)CC(=O)c1ccccc1 | [CH2]C(=O)CC(C)=O + O=[C]c1ccccc1 | 327.2 |
| 4-chlorophenyl | CC(=O)CC(=O)CC(=O)c1ccc(Cl)cc1 | [CH2]C(=O)CC(C)=O + O=[C]c1ccc(Cl)cc1 | 328.0 |
| carboxy | CC(=O)CC(=O)CC(=O)C(=O)O | [CH2]C(=O)CC(C)=O + O=[C]C(=O)O | 342.3 |
| amino | CC(=O)CC(=O)CC(N)=O | [CH2]C(=O)CC(C)=O + N[C]=O | 343.9 |

| substituent | molecule | product | bond dissociation enthalpy (kJ/mol) |
| --- | --- | --- | --- |
| amino | Nc1cc(O)[nH]n1 | NC1=N[N]C(O)=C1 + [H] | 355.8 |
| methylthio | CSc1cc(O)[nH]n1 | CSC1=N[N]C(O)=C1 + [H] | 373.2 |
| phenyl | Oc1cc(-c2ccccc2)n[nH]1 | OC1=CC(c2ccccc2)=N[N]1 + [H] | 380.9 |
| methyl | Cc1cc(O)[nH]n1 | CC1=N[N]C(O)=C1 + [H] | 389.5 |
| chloro | Oc1cc(Cl)n[nH]1 | OC1=CC(Cl)=N[N]1 + [H] | 392.6 |
| allyl | C=CCc1cc(O)[nH]n1 | C=CCC1=N[N]C(O)=C1 + [H] | 393.2 |
| hydroxymethyl | OCc1cc(O)[nH]n1 | OCC1=N[N]C(O)=C1 + [H] | 395.0 |
| H | Oc1ccn[nH]1 | OC1=CC=N[N]1 + [H] | 397.0 |
| carbamoyl | NC(=O)c1cc(O)[nH]n1 | NC(=O)C1=N[N]C(O)=C1 + [H] | 400.2 |
| acetyl | CC(=O)c1cc(O)[nH]n1 | CC(=O)C1=N[N]C(O)=C1 + [H] | 404.4 |
| carboxy | O=C(O)c1cc(O)[nH]n1 | O=C(O)C1=N[N]C(O)=C1 + [H] | 406.5 |
| formyl | O=Cc1cc(O)[nH]n1 | O=CC1=N[N]C(O)=C1 + [H] | 407.1 |
| nitro | O=[N+]([O-])c1cc(O)[nH]n1 | O=[N+]([O-])C1=N[N]C(O)=C1 + [H] | 411.8 |

Hydration of the carbonyl group with O

| substituent | molecule | product | reaction enthalpy (kJ/mol) |
| --- | --- | --- | --- |
| dimethylamino | CC(=O)CC(O)N(C)C | CN(C)C(O)CC(C)(O)O | -35.6 |
| methoxy | COC(O)CC(C)=O | COC(O)CC(C)(O)O | -33.7 |
| hydroxy | CC(=O)CC(O)O | CC(O)(O)CC(O)O | -33.3 |
| acetoxy | CC(=O)CC(O)OC(C)=O | CC(=O)OC(O)CC(C)(O)O | -33.0 |
| aminomethyl | CC(=O)CC(O)CN | CC(O)(O)CC(O)CN | -32.2 |
| fluoro | CC(=O)CC(O)F | CC(O)(O)CC(O)F | -30.3 |
| mercapto | CC(=O)CC(O)S | CC(O)(O)CC(O)S | -29.5 |
| carbamoyl | CC(=O)CC(O)C(N)=O | CC(O)(O)CC(O)C(N)=O | -28.9 |
| propynyl | CC#CC(O)CC(C)=O | CC#CC(O)CC(C)(O)O | -28.0 |
| cyclopropyl | CC(=O)CC(O)C1CC1 | CC(O)(O)CC(O)C1CC1 | -27.7 |
| cyano | CC(=O)CC(O)C#N | CC(O)(O)CC(O)C#N | -27.3 |
| trifluoromethyl | CC(=O)CC(O)C(F)(F)F | CC(O)(O)CC(O)C(F)(F)F | -27.2 |
| chloromethyl | CC(=O)CC(O)CCl | CC(O)(O)CC(O)CCl | -27.1 |
| fluoromethyl | CC(=O)CC(O)CF | CC(O)(O)CC(O)CF | -27.0 |
| methylthio | CSC(O)CC(C)=O | CSC(O)CC(C)(O)O | -26.7 |
| nitro | CC(=O)CC(O)[N+](=O)[O-] | CC(O)(O)CC(O)[N+](=O)[O-] | -26.6 |
| 4-aminophenyl | CC(=O)CC(O)c1ccc(N)cc1 | CC(O)(O)CC(O)c1ccc(N)cc1 | -26.6 |
| carboxy | CC(=O)CC(O)C(=O)O | CC(O)(O)CC(O)C(=O)O | -26.2 |
| 4-methoxyphenyl | COc1ccc(C(O)CC(C)=O)cc1 | COc1ccc(C(O)CC(C)(O)O)cc1 | -26.1 |
| 4-methylphenyl | CC(=O)CC(O)c1ccc(C)cc1 | Cc1ccc(C(O)CC(C)(O)O)cc1 | -25.9 |
| isopropenyl | C=C(C)C(O)CC(C)=O | C=C(C)C(O)CC(C)(O)O | -25.8 |
| amino | CC(=O)CC(N)O | CC(O)(O)CC(N)O | -25.6 |
| phenyl | CC(=O)CC(O)c1ccccc1 | CC(O)(O)CC(O)c1ccccc1 | -25.5 |
| bromo | CC(=O)CC(O)Br | CC(O)(O)CC(O)Br | -25.3 |
| vinyl | C=CC(O)CC(C)=O | C=CC(O)CC(C)(O)O | -25.2 |
| difluoromethyl | CC(=O)CC(O)C(F)F | CC(O)(O)CC(O)C(F)F | -25.1 |
| 4-fluorophenyl | CC(=O)CC(O)c1ccc(F)cc1 | CC(O)(O)CC(O)c1ccc(F)cc1 | -24.8 |
| 4-chlorophenyl | CC(=O)CC(O)c1ccc(Cl)cc1 | CC(O)(O)CC(O)c1ccc(Cl)cc1 | -24.6 |
| 2-furyl | CC(=O)CC(O)c1ccco1 | CC(O)(O)CC(O)c1ccco1 | -24.5 |
| methoxymethyl | COCC(O)CC(C)=O | COCC(O)CC(C)(O)O | -23.9 |
| 4-(trifluoromethyl)phenyl | CC(=O)CC(O)c1ccc(C(F)(F)F)cc1 | CC(O)(O)CC(O)c1ccc(C(F)(F)F)cc1 | -23.7 |
| 4-pyridyl | CC(=O)CC(O)c1ccncc1 | CC(O)(O)CC(O)c1ccncc1 | -23.6 |
| dimethylphosphino | CC(=O)CC(O)P(C)C | CP(C)C(O)CC(C)(O)O | -23.0 |
| methyl | CC(=O)CC(C)O | CC(O)CC(C)(O)O | -22.4 |
| cyclobutyl | CC(=O)CC(O)C1CCC1 | CC(O)(O)CC(O)C1CCC1 | -21.1 |
| allyl | C=CCC(O)CC(C)=O | C=CCC(O)CC(C)(O)O | -20.7 |
| trimethylsilyl | CC(=O)CC(O)[Si](C)(C)C | CC(O)(O)CC(O)[Si](C)(C)C | -20.2 |
| benzyl | CC(=O)CC(O)Cc1ccccc1 | CC(O)(O)CC(O)Cc1ccccc1 | -20.0 |
| dihydroxyboryl | CC(=O)CC(O)B(O)O | CC(O)(O)CC(O)B(O)O | -18.4 |
| ethyl | CCC(O)CC(C)=O | CCC(O)CC(C)(O)O | -17.7 |